Calculated bond dissociation enthalpy by substituent (gas phase, 298.15 K, machine-learned potential, ±2 kJ/mol)

substituent,molecule,product,bond dissociation enthalpy (kJ/mol)
methoxycarbonyl,C=C(C)C(CN)CC(=O)OC,C=C(C)C([CH]N)CC(=O)OC + [H],385
acetamido,C=C(C)C(CN)CNC(C)=O,C=C(C)C([CH]N)CNC(C)=O + [H],383
phenoxy,C=C(C)C(CN)COc1ccccc1,C=C(C)C([CH]N)COc1ccccc1 + [H],380
4-methylphenyl,C=C(C)C(CN)Cc1ccc(C)cc1,C=C(C)C([CH]N)Cc1ccc(C)cc1 + [H],383
vinyl,C=CCC(CN)C(=C)C,C=CCC([CH]N)C(=C)C + [H],381

substituent,molecule,product,bond dissociation enthalpy (kJ/mol)
ethyl,CCC(C)N=O,C[CH]CC + [N]=O,170
4-chlorophenyl,CC(N=O)c1ccc(Cl)cc1,C[CH]c1ccc(Cl)cc1 + [N]=O,114
bromo,CC(Br)N=O,C[CH]Br + [N]=O,154
hydroxymethyl,CC(CO)N=O,C[CH]CO + [N]=O,170
phenyl,CC(N=O)c1ccccc1,C[CH]c1ccccc1 + [N]=O,117

substituent,molecule,product,bond dissociation enthalpy (kJ/mol)
trifluoromethyl,CS(=O)(=O)C1CCN(C(F)(F)F)C(=O)C1,CS(=O)(=O)C1[CH]C(=O)N(C(F)(F)F)CC1 + [H],393
aminomethyl,CS(=O)(=O)C1CCN(CN)C(=O)C1,CS(=O)(=O)C1[CH]C(=O)N(CN)CC1 + [H],392
ethynyl,C#CN1CCC(S(C)(=O)=O)CC1=O,C#CN1CCC(S(C)(=O)=O)[CH]C1=O + [H],389
acetoxy,CC(=O)ON1CCC(S(C)(=O)=O)CC1=O,CC(=O)ON1CCC(S(C)(=O)=O)[CH]C1=O + [H],404
cyano,CS(=O)(=O)C1CCN(C#N)C(=O)C1,CS(=O)(=O)C1[CH]C(=O)N(C#N)CC1 + [H],391